Calculated positions (Å), relaxed molecules. Atoms in no particular order

H1: at (0.768, -0.449, -1.307)
H2: at (-0.032, 0.286, 2.294)
H3: at (-1.570, 2.548, -1.007)
H4: at (1.058, -4.222, 2.205)
S5: at (0.786, 2.476, -1.205)
C6: at (-1.160, 0.482, -1.463)
H7: at (-1.092, 0.617, -2.543)
C8: at (0.581, -2.006, 0.915)
C9: at (-0.321, -0.865, 0.498)
H10: at (1.630, -1.748, 0.708)
H11: at (0.173, 2.238, -3.537)
C12: at (-0.861, 1.576, 0.776)
H13: at (-1.346, -1.138, 0.776)
C14: at (-0.835, 1.787, -0.738)
C15: at (0.393, 3.062, -2.860)
H16: at (-0.558, -1.585, -1.526)
H17: at (-0.448, 3.752, -2.833)
C18: at (-0.263, -0.668, -1.015)
H19: at (2.309, -3.025, 2.600)
H20: at (-2.203, 0.231, -1.242)
H21: at (1.063, -3.434, 3.798)
H22: at (-0.587, 2.502, 1.283)
H23: at (1.086, 0.675, 0.997)
H24: at (0.342, -2.911, 0.340)
H25: at (1.271, 3.588, -3.226)
H26: at (-1.893, 1.344, 1.060)
C27: at (1.257, -3.287, 2.739)
O28: at (0.410, -2.256, 2.293)
C29: at (0.042, 0.430, 1.217)

Bonds of each atom but hydrogen, with their lengths:
S5: C14 1.822, C15 1.799
C6: H7 1.091, C14 1.528, C18 1.526, H20 1.095
C8: C9 1.513, H10 1.100, H24 1.099, O28 1.411
C9: C8 1.513, H13 1.097, C18 1.527, C29 1.525
C12: C14 1.529, H22 1.091, H26 1.095, C29 1.524
C14: H3 1.092, S5 1.822, C6 1.528, C12 1.529
C15: S5 1.799, H11 1.089, H17 1.088, H25 1.087
C18: H1 1.094, C6 1.526, C9 1.527, H16 1.090
C27: H4 1.095, H19 1.093, H21 1.087, O28 1.407
O28: C8 1.411, C27 1.407
C29: H2 1.089, C9 1.525, C12 1.524, H23 1.095

C14 [C@@H]: H3, S5, C6 clockwise seen from C12

SMILES: COC[C@H]1CC[C@@H](SC)CC1

Atoms in the order of the SMILES: C27, O28, C8, C9, C29, C12, C14, S5, C15, C6, C18

---

H1: at (0.155, -0.733, 2.218)
H2: at (-1.806, 1.715, -0.612)
H3: at (0.641, 2.494, 0.186)
F4: at (0.576, -3.122, 1.519)
O5: at (0.694, 2.430, -2.218)
C6: at (-0.313, 1.781, -2.079)
F7: at (1.342, -2.346, -0.338)
C8: at (-1.051, -0.952, 0.438)
C9: at (1.076, 0.435, 0.659)
H10: at (-1.313, -2.006, 0.343)
H11: at (-0.929, 1.514, -2.960)
C12: at (0.314, -0.806, 1.141)
H13: at (-1.987, -0.464, -1.447)
F14: at (2.360, -1.917, 1.514)
H15: at (-0.255, -0.705, -1.538)
C16: at (0.100, 1.576, 0.406)
H17: at (-0.493, 1.751, 1.306)
C18: at (-0.828, 1.246, -0.767)
H19: at (1.614, 0.211, -0.265)
C20: at (-1.050, -0.273, -0.925)
H21: at (-1.819, -0.497, 1.063)
C22: at (1.149, -2.048, 0.957)
H23: at (1.824, 0.718, 1.397)

Bonds of each atom but hydrogen, with their lengths:
F4: C22 1.341
O5: C6 1.206
C6: O5 1.206, H11 1.108, C18 1.508
F7: C22 1.343
C8: H10 1.090, C12 1.542, C20 1.523, H21 1.090
C9: C12 1.534, C16 1.523, H19 1.092, H23 1.088
C12: H1 1.091, C8 1.542, C9 1.534, C22 1.508
F14: C22 1.339
C16: H3 1.088, C9 1.523, H17 1.092, C18 1.532
C18: H2 1.096, C6 1.508, C16 1.532, C20 1.543
C20: C8 1.523, H13 1.089, H15 1.093, C18 1.543
C22: F4 1.341, F7 1.343, C12 1.508, F14 1.339

Double bond: O5=C6

C12 [C@@H]: H1, C22, C9 clockwise seen from C8

SMILES: O=C[C@H]1CC[C@@H](C(F)(F)F)CC1

Atoms in the order of the SMILES: O5, C6, C18, C20, C8, C12, C22, F14, F4, F7, C9, C16